## Calculated conformers (isolated molecules, atoms numbered as in the SMILES, hydrogens last, ±0.1 kcal/mol)

### CN(C)c1cccc(C#N)c1S(C)(=O)=O

{"conformer": "1", "shape": "C1-N2-C4-C5 90°; C8-C11-S12-C13 118°", "delta_e_kcal_per_mol": 0.00}
{"conformer": "2", "shape": "C1-N2-C4-C5 -65°; C8-C11-S12-C13 0°", "delta_e_kcal_per_mol": 2.77}

### CN(C)c1cccc(N)c1C(F)(F)F

{"conformer": "1", "shape": "C1-N2-C4-C5 -58°; C7-C8-N9-H24 22°; C8-C10-C11-F12 -119°", "delta_e_kcal_per_mol": 0.00}
{"conformer": "2", "shape": "C1-N2-C4-C5 -137°; C7-C8-N9-H24 -154°; C8-C10-C11-F12 89°", "delta_e_kcal_per_mol": 3.11}

### CN(C)c1cccc(O)c1F

{"conformer": "1", "shape": "C1-N2-C4-C5 -122°; C7-C8-O9-H21 -179°", "delta_e_kcal_per_mol": 0.00}
{"conformer": "2", "shape": "C1-N2-C4-C5 63°; C7-C8-O9-H21 -179°", "delta_e_kcal_per_mol": 2.59}
{"conformer": "3", "shape": "C1-N2-C4-C5 -116°; C7-C8-O9-H21 1°", "delta_e_kcal_per_mol": 5.25}
{"conformer": "4", "shape": "C1-N2-C4-C5 157°; C7-C8-O9-H21 1°", "delta_e_kcal_per_mol": 5.27}

### COC(=O)c1c(Br)cccc1C(=O)O

{"conformer": "1", "shape": "C1-O2-C3-O4 -4°; O2-C3-C5-C6 90°; C10-C11-C12-O13 -175°; C11-C12-O14-H21 -180°", "delta_e_kcal_per_mol": 0.00}
{"conformer": "2", "shape": "C1-O2-C3-O4 0°; O2-C3-C5-C6 -84°; C10-C11-C12-O13 -12°; C11-C12-O14-H21 179°", "delta_e_kcal_per_mol": 0.96}
{"conformer": "3", "shape": "C1-O2-C3-O4 3°; O2-C3-C5-C6 67°; C10-C11-C12-O13 -30°; C11-C12-O14-H21 2°; hydrogen bond O14-H···O4 1.82 Å", "delta_e_kcal_per_mol": 3.16}
{"conformer": "4", "shape": "C1-O2-C3-O4 -1°; O2-C3-C5-C6 -102°; C10-C11-C12-O13 -32°; C11-C12-O14-H21 -4°", "delta_e_kcal_per_mol": 5.09}

### COC(=O)c1c(C(C)C)cccc1N(C)C

{"conformer": "1", "shape": "C1-O2-C3-O4 -2°; O2-C3-C5-C6 89°; C5-C6-C7-C8 87°; C12-C13-N14-C15 100°", "delta_e_kcal_per_mol": 0.00}
{"conformer": "2", "shape": "C1-O2-C3-O4 -2°; O2-C3-C5-C6 83°; C5-C6-C7-C8 131°; C12-C13-N14-C15 -27°", "delta_e_kcal_per_mol": 0.00}
{"conformer": "3", "shape": "C1-O2-C3-O4 -3°; O2-C3-C5-C6 104°; C5-C6-C7-C8 95°; C12-C13-N14-C15 -85°", "delta_e_kcal_per_mol": 0.77}
{"conformer": "4", "shape": "C1-O2-C3-O4 3°; O2-C3-C5-C6 -98°; C5-C6-C7-C8 -76°; C12-C13-N14-C15 -98°", "delta_e_kcal_per_mol": 1.41}

### COC(=O)c1c(C=O)cccc1OC(C)=O

{"conformer": "1", "shape": "C1-O2-C3-O4 2°; O2-C3-C5-C6 -48°; C5-C6-C7-O8 170°; C11-C12-O13-C14 124°; C12-O13-C14-C15 173°", "delta_e_kcal_per_mol": 0.00}
{"conformer": "2", "shape": "C1-O2-C3-O4 1°; O2-C3-C5-C6 47°; C5-C6-C7-O8 -170°; C11-C12-O13-C14 91°; C12-O13-C14-C15 168°", "delta_e_kcal_per_mol": 0.46}
{"conformer": "3", "shape": "C1-O2-C3-O4 5°; O2-C3-C5-C6 -141°; C5-C6-C7-O8 -170°; C11-C12-O13-C14 -124°; C12-O13-C14-C15 -178°", "delta_e_kcal_per_mol": 0.57}
{"conformer": "4", "shape": "C1-O2-C3-O4 6°; O2-C3-C5-C6 56°; C5-C6-C7-O8 17°; C11-C12-O13-C14 -125°; C12-O13-C14-C15 -170°", "delta_e_kcal_per_mol": 0.81}